## Isomers (computed, isolated molecules, 298.15 K)

### C13H12N6O2S (±0.04 eV)

{"isomer": "Nc1cc[nH]c1NC(=O)Nc1c(/C=N/O)cnc2sccc12", "delta_h_relative_to_the_lowest_isomer_listed_ev": 0.000}
{"isomer": "Cc1nc(C)c(C(=O)OCNc2cc3nnncc3cn2)s1", "delta_h_relative_to_the_lowest_isomer_listed_ev": 0.355}
{"isomer": "O=C(Cc1c[nH]cn1)c1cc(O)c(Nc2cnn[nH]2)cc1S", "delta_h_relative_to_the_lowest_isomer_listed_ev": 0.431}
{"isomer": "O=C(OC1CCSCC1)c1nc(C#Cc2cncnn2)n[nH]1", "delta_h_relative_to_the_lowest_isomer_listed_ev": 2.074}

### C8H12OS (±0.009 eV)

{"isomer": "C=CCC(=C)CO/C=C\\S", "delta_h_relative_to_the_lowest_isomer_listed_ev": 0.000}
{"isomer": "C=CCC(=C)CO/C=C/S", "delta_h_relative_to_the_lowest_isomer_listed_ev": 0.079}